# Calculated isomers of C15H11NS (isolated molecules, 298.15 K, machine-learned potential, ±3 kJ/mol)

isomer: relative enthalpy (kJ/mol)
c1ccc(-c2ccc(-c3ccncc3)s2)cc1: 49
Sc1ccc2ccc(-c3ccccc3)nc2c1: 6
Sc1ccc2ccc(-c3ccccc3)cc2n1: 0